# Calculated reaction energies (gas phase, 298.15 K, ±0.7 kcal/mol)

reaction	type	ΔH (kcal/mol)
CCc1cccc(C(=O)CBr)c1 + ClCl ⇌ CCc1cc(C(=O)CBr)ccc1Cl + Cl	chlorination of the aromatic ring	-29.8
CCc1cccc(C(=O)CBr)c1 + CO ⇌ CCc1cccc(C(O)(CBr)OC)c1	addition of methanol to the carbonyl group	-8.5
O=C(O)C(=O)C1CO1 + CN ⇌ CN=C(C(=O)O)C1CO1 + O	imine formation with methylamine	-6.9
O=C(O)C(=O)C1CO1 + NO ⇌ O=C(O)C(=NO)C1CO1 + O	oxime formation	-13.9
COC(=O)NCNC(C)=O + O ⇌ CC(=O)NCNC(=O)O + CO	hydrolysis of the C(=O)-O bond	4.3
COC(=O)NCNC(C)=O + ClCl ⇌ COC(=O)NCNC(=O)CCl + Cl	chlorination of a saturated carbon	-26.3
NC(=O)c1cccc2cc([N+](=O)[O-])[nH]c12 + O[N+](=O)[O-] ⇌ NC(=O)c1cc([N+](=O)[O-])cc2cc([N+](=O)[O-])[nH]c12 + O	nitration of the aromatic ring with nitric acid	-30.1
NC(=O)c1cccc2cc([N+](=O)[O-])[nH]c12 + C ⇌ Cc1cccc2cc([N+](=O)[O-])[nH]c12 + NC=O	exchange of groups with methane	11.0